Reaction energies (calculated, gas phase, 298.15 K, ±0.8 kcal/mol)

{"reaction": "CC(=O)Oc1cnc(O)cn1 + O[N+](=O)[O-] (nitric acid) → CC(=O)Oc1ncc(O)nc1[N+](=O)[O-] + O (water)", "type": "nitration of the aromatic ring with nitric acid", "delta_h_kcal_per_mol": -23.9, "gibbs_energy_of_reaction_kcal_per_mol": -22.0}